Computed isomers (isolated molecules, 298.15 K):

C6H9BrO (±0.008 eV)

isomer	relative enthalpy (eV)
CC/C=C/C(=O)CBr	0.000
CC/C=C\C(=O)CBr	0.090

C6H8N2O2 (±0.009 eV)

isomer	relative enthalpy (eV)
N#C[C@H]1COC(=O)[C@@H]1CN	0.000
N#C[C@H]1COC(=O)[C@H]1CN	0.075

C6H10N2O4 (±0.02 eV)

isomer	relative enthalpy (eV)
COC(=O)CC(=O)NCC(N)=O	0.000
O=C(O)[C@H]1CCC[C@H]1N[N+](=O)[O-]	3.699
O=C(O)C1CCN([N+](=O)[O-])CC1	3.720